Computed vibrations (gas phase, harmonic)

**O=C(O[C@@H]1CC[C@@]2(/C=N\O)CC[C@@H]12)[C@H]1CCCCS1, C14H21NO3S**

Harmonic vibrations (cm^-1): 10, 22, 46, 63, 69, 83, 111, 146, 157, 182, 215, 228, 234, 254, 293, 312, 344, 377, 385, 389, 409, 428, 468, 499, 524, 578, 616, 686, 688, 713, 727, 743, 769, 776, 827, 834, 861, 870, 880, 895, 900, 908, 919, 936, 957, 968, 978, 983, 1000, 1029, 1034, 1046, 1069, 1080, 1085, 1104, 1122, 1139, 1149, 1180, 1195, 1219, 1228, 1237, 1245, 1258, 1261, 1272, 1288, 1289, 1304, 1312, 1317, 1330, 1336, 1338, 1346, 1360, 1378, 1379, 1387, 1393, 1396, 1470, 1479, 1481, 1485, 1489, 1496, 1499, 1506, 1701, 1785, 3021, 3032, 3032, 3038, 3056, 3059, 3063, 3068, 3073, 3077, 3083, 3093, 3102, 3107, 3108, 3116, 3121, 3123, 3140, 3157, 3844
Zero-point energy: 9.253 eV
Entropy at 298.15 K (vibrations below 60 cm^-1 counted as 60): 577.5 J/(mol K)
Rotational constants (GHz): 0.617, 0.207, 0.176

**O=C(O[C@@H]1CC[C@]2(/C=N/O)CC[C@@H]12)[C@H]1CCCCS1, C14H21NO3S**

Harmonic vibrations (cm^-1): 17, 29, 44, 59, 85, 108, 142, 153, 175, 192, 202, 238, 254, 289, 299, 307, 345, 362, 369, 394, 405, 417, 435, 486, 517, 543, 598, 617, 665, 682, 717, 737, 766, 794, 814, 826, 835, 840, 888, 898, 918, 929, 944, 956, 963, 967, 973, 988, 993, 1029, 1047, 1051, 1072, 1080, 1089, 1121, 1139, 1153, 1173, 1175, 1191, 1205, 1219, 1226, 1235, 1251, 1253, 1262, 1267, 1282, 1300, 1303, 1315, 1317, 1336, 1348, 1361, 1379, 1384, 1397, 1413, 1441, 1449, 1468, 1479, 1484, 1487, 1490, 1500, 1505, 1514, 1689, 1772, 3000, 3027, 3028, 3050, 3053, 3067, 3070, 3073, 3075, 3080, 3093, 3093, 3097, 3107, 3113, 3116, 3129, 3132, 3142, 3154, 3843
Zero-point energy: 9.259 eV
Entropy at 298.15 K (vibrations below 60 cm^-1 counted as 60): 572.0 J/(mol K)
Rotational constants (GHz): 0.694, 0.167, 0.160

**O=C(O[C@@H]1CC[C@@H]2C[C@@H](NO)N[C@H]21)c1[nH]cc2ncccc12, C15H18N4O3**

Harmonic vibrations (cm^-1): 18, 31, 45, 67, 79, 99, 111, 147, 172, 211, 222, 252, 260, 278, 287, 341, 365, 392, 440, 467, 480, 490, 527, 556, 576, 600, 606, 623, 629, 665, 688, 690, 714, 752, 763, 779, 796, 809, 812, 820, 842, 875, 895, 915, 921, 935, 960, 961, 991, 996, 1000, 1022, 1029, 1050, 1056, 1061, 1097, 1109, 1112, 1148, 1160, 1164, 1172, 1176, 1200, 1212, 1233, 1250, 1268, 1279, 1296, 1300, 1312, 1320, 1335, 1351, 1364, 1372, 1380, 1386, 1410, 1414, 1417, 1432, 1445, 1446, 1456, 1488, 1491, 1497, 1512, 1517, 1573, 1581, 1661, 1733, 2929, 3020, 3035, 3050, 3059, 3070, 3086, 3112, 3127, 3139, 3164, 3198, 3216, 3281, 3440, 3569, 3599, 3634
Zero-point energy: 8.987 eV
Entropy at 298.15 K (vibrations below 60 cm^-1 counted as 60): 571.6 J/(mol K)
Rotational constants (GHz): 0.715, 0.132, 0.117

**O=C(O[C@@H]1CC[C@@H]2C[C@H](NO)N[C@@H]21)c1[nH]cc2ncccc12, C15H18N4O3**

Harmonic vibrations (cm^-1): 29, 45, 70, 77, 84, 96, 120, 134, 146, 188, 232, 238, 265, 280, 290, 305, 349, 403, 422, 441, 442, 478, 530, 538, 580, 586, 606, 622, 634, 642, 660, 724, 734, 764, 773, 804, 805, 811, 815, 854, 864, 871, 906, 915, 927, 950, 960, 965, 982, 998, 1004, 1018, 1025, 1028, 1046, 1060, 1076, 1092, 1098, 1131, 1154, 1167, 1183, 1202, 1209, 1215, 1232, 1255, 1273, 1295, 1300, 1313, 1315, 1324, 1340, 1346, 1350, 1355, 1368, 1378, 1382, 1395, 1418, 1434, 1435, 1464, 1471, 1489, 1494, 1510, 1517, 1542, 1579, 1586, 1664, 1758, 3018, 3049, 3056, 3060, 3064, 3071, 3107, 3111, 3118, 3133, 3160, 3196, 3214, 3272, 3274, 3474, 3599, 3799
Zero-point energy: 8.990 eV
Entropy at 298.15 K (vibrations below 60 cm^-1 counted as 60): 571.6 J/(mol K)
Rotational constants (GHz): 0.546, 0.186, 0.151

**O=C(O[C@@H]1CC[C@H]2C[C@@H](NO)N[C@H]21)c1[nH]cc2ncccc12, C15H18N4O3**

Harmonic vibrations (cm^-1): 24, 29, 35, 76, 90, 93, 108, 129, 153, 212, 219, 224, 239, 280, 298, 333, 339, 375, 420, 440, 443, 455, 513, 529, 575, 587, 596, 605, 622, 655, 669, 687, 726, 740, 765, 775, 806, 813, 816, 827, 867, 884, 901, 914, 916, 935, 949, 964, 964, 973, 1001, 1009, 1027, 1052, 1055, 1069, 1086, 1105, 1112, 1117, 1147, 1152, 1174, 1195, 1218, 1219, 1236, 1247, 1248, 1289, 1293, 1304, 1322, 1328, 1337, 1339, 1348, 1354, 1372, 1378, 1383, 1393, 1415, 1418, 1429, 1440, 1460, 1480, 1495, 1502, 1505, 1515, 1573, 1586, 1666, 1757, 3002, 3038, 3038, 3053, 3063, 3085, 3101, 3121, 3125, 3126, 3162, 3198, 3217, 3280, 3458, 3555, 3653, 3842
Zero-point energy: 8.980 eV
Entropy at 298.15 K (vibrations below 60 cm^-1 counted as 60): 577.5 J/(mol K)
Rotational constants (GHz): 0.718, 0.120, 0.108

**O=C(O[C@@H]1CC[C@@H]2C[C@@H]3CCCC[C@H]3S[C@H]21)C1CC1, C16H24O2S**

Harmonic vibrations (cm^-1): 23, 35, 44, 69, 84, 100, 128, 161, 172, 204, 210, 255, 276, 308, 321, 330, 336, 339, 383, 410, 448, 459, 476, 507, 564, 586, 622, 676, 754, 764, 772, 797, 818, 841, 844, 853, 876, 882, 885, 917, 929, 930, 956, 966, 969, 980, 1006, 1042, 1056, 1061, 1062, 1072, 1093, 1095, 1103, 1111, 1120, 1125, 1131, 1131, 1155, 1159, 1180, 1190, 1216, 1216, 1225, 1232, 1236, 1247, 1250, 1278, 1291, 1297, 1302, 1319, 1322, 1327, 1342, 1354, 1369, 1376, 1378, 1383, 1390, 1395, 1398, 1412, 1443, 1464, 1483, 1488, 1491, 1492, 1495, 1506, 1507, 1509, 1778, 2993, 2996, 3002, 3005, 3014, 3018, 3020, 3023, 3027, 3042, 3055, 3065, 3076, 3076, 3078, 3083, 3084, 3100, 3130, 3155, 3158, 3215, 3248, 3261
Zero-point energy: 10.309 eV
Entropy at 298.15 K (vibrations below 60 cm^-1 counted as 60): 564.4 J/(mol K)
Rotational constants (GHz): 0.842, 0.155, 0.137